## Electron affinities of radicals (computed, gas phase, 298.15 K, from a machine-learned potential, ±0.5 kcal/mol)

radical: anion, electron affinity (kcal/mol)
- [NH]C(=O)c1cccc([N+](=O)[O-])c1: [NH-]C(=O)c1cccc([N+](=O)[O-])c1, 80.9
- [NH]Cc1cccc(-c2ccccc2)c1: [NH-]Cc1cccc(-c2ccccc2)c1, 25.1
- [NH]Cc1cccc(C=O)c1: [NH-]Cc1cccc(C=O)c1, 30.8
- [NH]Cc1cccc(Cc2ccccc2)c1: [NH-]Cc1cccc(Cc2ccccc2)c1, 24.9
- [NH]Cc1cccc(Cl)c1: [NH-]Cc1cccc(Cl)c1, 28.5
- [NH]Cc1cccc(F)c1: [NH-]Cc1cccc(F)c1, 27.4
- [NH]Cc1cccc(N)c1: [NH-]Cc1cccc(N)c1, 23.0
- [NH]c1cccc(CN)c1: [NH-]c1cccc(CN)c1, 40.0
- [NH]Cc1cccc(O)c1: [NH-]Cc1cccc(O)c1, 26.3
- NCc1cccc([O])c1: NCc1cccc([O-])c1, 54.3
- [NH]Cc1cccc([N+](=O)[O-])c1: [NH-]Cc1cccc([N+](=O)[O-])c1, 34.2
- [NH]c1ccc(-c2cccc(-c3cccs3)c2)cc1: [NH-]c1ccc(-c2cccc(-c3cccs3)c2)cc1, 45.7
- [NH]c1cccc(C(F)(F)F)c1: [NH-]c1cccc(C(F)(F)F)c1, 48.5
- [NH]c1cccc(F)c1: [NH-]c1cccc(F)c1, 43.5